## Geometry and vibrations of CC(=O)O[C@H]1C=C[C@H](Cc2ccccc2)C=C1, C15H16O2 (calculated, isolated molecules, Å, at the energy minimum)

33
CC(=O)O[C@H]1C=C[C@H](Cc2ccccc2)C=C1
H -1.327 1.032 0.504
H -1.402 1.481 -1.981
H 1.871 2.961 5.101
C 0.930 2.236 1.404
C 0.258 -1.625 -0.296
C 0.540 1.926 -0.015
C -2.232 -4.546 -2.929
C -1.236 -3.426 -2.993
H 2.877 1.355 1.260
H 1.425 1.673 -0.601
C -0.149 -1.737 -1.726
H 0.440 -0.495 1.453
H -0.339 3.649 4.222
C 2.172 1.857 1.910
C 0.367 3.144 3.578
C 0.113 -0.511 0.421
C -0.936 0.610 -1.533
O -1.095 -2.845 -1.788
C -0.787 -0.496 -2.260
H -0.933 3.195 1.874
H -2.287 -5.036 -3.894
C -0.467 0.758 -0.120
H -1.125 -0.534 -3.287
H 0.697 -2.020 -2.354
H 0.688 -2.512 0.151
H -1.940 -5.256 -2.158
H 0.087 2.809 -0.473
H -3.207 -4.146 -2.657
C 1.609 2.758 4.073
H 3.482 1.818 3.608
C 0.033 2.885 2.255
C 2.512 2.116 3.234
O -0.639 -3.078 -3.981

Vibrational wavenumbers, cm⁻¹: 21, 33, 43, 48, 70, 77, 102, 139, 191, 206, 284, 329, 348, 361, 411, 422, 466, 485, 529, 578, 590, 609, 629, 642, 660, 712, 744, 758, 770, 822, 845, 860, 908, 930, 939, 955, 969, 988, 999, 1005, 1006, 1013, 1019, 1045, 1048, 1051, 1067, 1073, 1101, 1132, 1170, 1183, 1186, 1199, 1220, 1234, 1280, 1289, 1324, 1342, 1356, 1366, 1369, 1400, 1410, 1426, 1451, 1481, 1486, 1487, 1493, 1533, 1632, 1654, 1689, 1733, 1792, 2994, 3034, 3059, 3066, 3087, 3141, 3152, 3163, 3164, 3172, 3181, 3184, 3186, 3192, 3195, 3207
Zero-point energy: 172.1 kcal/mol
Entropy at 298.15 K (vibrations below 60 cm^-1 counted as 60): 531.7 J/(mol K)
Rotational constants (GHz): 1.613, 0.173, 0.169